# Computed heats of reaction (gas phase, 298.15 K, machine-learned potential, ±0.5 kcal/mol)

reaction	type	heat of reaction (kcal/mol)	ΔG (kcal/mol)	log10 K
OC1NCCCC1Br → BrC1=CNCCC1 + O	loss of water	12.4	0.3	-0.2
OC1NCCCC1Br → OC1C=CCCN1 + Br	loss of hydrogen bromide	18.3	6.9	-5.1
OC1NCCCC1Br → OC1=CCCCN1 + Br	loss of hydrogen bromide	12.8	1.3	-1.0
OC1NCCCC1Br + ClCl → OC1(Cl)NCCCC1Br + Cl	chlorination of a saturated carbon	-35.0	-34.2	25.1
OCC(CO)CCl → O=CC(CO)CCl + [H][H]	loss of hydrogen from the alcohol	18.7	9.9	-7.3
OCC(CO)CCl → C=C(CO)CO + Cl	loss of hydrogen chloride	15.3	4.6	-3.4
OCC(CO)CCl + C → CC(CO)CO + CCl	exchange of groups with methane	4.6	3.2	-2.3
OCC(CO)CCl + C → CCO + OCCCCl	exchange of groups with methane	5.0	2.2	-1.6